# Effects of one substituent, computed (gas phase)

## Length of the C-N bond

{"substituent": "H", "molecule": "C=CNC(=O)O", "length_of_the_c_n_bond_angstrom": 1.359}
{"substituent": "2-hydroxyethyl", "molecule": "C=CN(CCO)C(=O)O", "length_of_the_c_n_bond_angstrom": 1.362}
{"substituent": "tert-butyl", "molecule": "C=CN(C(=O)O)C(C)(C)C", "length_of_the_c_n_bond_angstrom": 1.362}
{"substituent": "methoxymethyl", "molecule": "C=CN(COC)C(=O)O", "length_of_the_c_n_bond_angstrom": 1.368}
{"substituent": "4-methoxyphenyl", "molecule": "C=CN(C(=O)O)c1ccc(OC)cc1", "length_of_the_c_n_bond_angstrom": 1.370}
{"substituent": "dihydroxyboryl", "molecule": "C=CN(B(O)O)C(=O)O", "length_of_the_c_n_bond_angstrom": 1.370}
{"substituent": "chloromethyl", "molecule": "C=CN(CCl)C(=O)O", "length_of_the_c_n_bond_angstrom": 1.376}

## Length of the C=O bond

{"substituent": "acetoxy", "molecule": "C#CCNC(=O)NCOC(C)=O", "length_of_the_c_o_bond_angstrom": 1.215}
{"substituent": "methoxy", "molecule": "C#CCNC(=O)NCOC", "length_of_the_c_o_bond_angstrom": 1.216}
{"substituent": "mercapto", "molecule": "C#CCNC(=O)NCS", "length_of_the_c_o_bond_angstrom": 1.216}
{"substituent": "tert-butyl", "molecule": "C#CCNC(=O)NCC(C)(C)C", "length_of_the_c_o_bond_angstrom": 1.216}
{"substituent": "methylsulfonyl", "molecule": "C#CCNC(=O)NCS(C)(=O)=O", "length_of_the_c_o_bond_angstrom": 1.217}
{"substituent": "cyclopropyl", "molecule": "C#CCNC(=O)NCC1CC1", "length_of_the_c_o_bond_angstrom": 1.217}
{"substituent": "phenyl", "molecule": "C#CCNC(=O)NCc1ccccc1", "length_of_the_c_o_bond_angstrom": 1.217}
{"substituent": "amino", "molecule": "C#CCNC(=O)NCN", "length_of_the_c_o_bond_angstrom": 1.218}
{"substituent": "benzyl", "molecule": "C#CCNC(=O)NCCc1ccccc1", "length_of_the_c_o_bond_angstrom": 1.218}
{"substituent": "vinyl", "molecule": "C#CCNC(=O)NCC=C", "length_of_the_c_o_bond_angstrom": 1.219}
{"substituent": "aminomethyl", "molecule": "C#CCNC(=O)NCCN", "length_of_the_c_o_bond_angstrom": 1.219}
{"substituent": "dimethylamino", "molecule": "C#CCNC(=O)NCN(C)C", "length_of_the_c_o_bond_angstrom": 1.219}

{"substituent": "chloro", "molecule": "CN(C)CNC(=O)OCCl", "length_of_the_c_o_bond_angstrom": 1.204}
{"substituent": "cyano", "molecule": "CN(C)CNC(=O)OCC#N", "length_of_the_c_o_bond_angstrom": 1.207}
{"substituent": "hydroxymethyl", "molecule": "CN(C)CNC(=O)OCCO", "length_of_the_c_o_bond_angstrom": 1.208}
{"substituent": "methoxycarbonyl", "molecule": "COC(=O)COC(=O)NCN(C)C", "length_of_the_c_o_bond_angstrom": 1.208}
{"substituent": "formyl", "molecule": "CN(C)CNC(=O)OCC=O", "length_of_the_c_o_bond_angstrom": 1.209}
{"substituent": "vinyl", "molecule": "C=CCOC(=O)NCN(C)C", "length_of_the_c_o_bond_angstrom": 1.210}
{"substituent": "isopropyl", "molecule": "CC(C)COC(=O)NCN(C)C", "length_of_the_c_o_bond_angstrom": 1.211}
{"substituent": "methyl", "molecule": "CCOC(=O)NCN(C)C", "length_of_the_c_o_bond_angstrom": 1.211}
{"substituent": "dimethylamino", "molecule": "CN(C)CNC(=O)OCN(C)C", "length_of_the_c_o_bond_angstrom": 1.211}
{"substituent": "amino", "molecule": "CN(C)CNC(=O)OCN", "length_of_the_c_o_bond_angstrom": 1.212}
{"substituent": "acetamido", "molecule": "CC(=O)NCOC(=O)NCN(C)C", "length_of_the_c_o_bond_angstrom": 1.215}
{"substituent": "hydroxy", "molecule": "CN(C)CNC(=O)OCO", "length_of_the_c_o_bond_angstrom": 1.216}